# Calculated proton affinities (isolated molecules, 298.15 K, ±2 kJ/mol)

## CN(C)COC(=N)CN(C)C

ion formed: atom, proton affinity (kJ/mol)
CN(C)COC(=[NH2+])CN(C)C: N, 986.9
CN(C)CC(=N)OC[NH+](C)C: N, 983.9
CN(C)COC(=N)C[NH+](C)C: N, 981.7

## CN(C)COC(=N)CS

C[NH+](C)COC(=N)CS: N, 968.6

## CN(C)COC(=N)C[N+](=O)[O-]

C[NH+](C)COC(=N)C[N+](=O)[O-]: N, 948.5

## COC(=N)CB(O)O

COC(=[NH2+])CB(O)O: N, 954.6
C[OH+]C(=N)CB(O)O: O, 816.0
COC(=N)CB(O)[OH2+]: O, 788.6

## COC(=N)CBr

COC(=[NH2+])CBr: N, 913.6
C[OH+]C(=N)CBr: O, 735.7

## COC(=N)CC(=O)O

COC(=[NH2+])CC(=O)O: N, 942.6